Calculated positions (Å), relaxed molecules. Atoms in the order of the SMILES, hydrogens last

22
C6H9O6P
O 0.093 3.045 -0.449
P 0.689 2.373 0.698
O 0.233 2.944 2.084
O 2.260 2.433 0.836
O 0.329 0.828 0.766
C -0.112 0.169 -0.440
C 1.088 -0.117 -1.333
O 1.856 1.049 -1.589
C -0.831 -1.070 -0.071
C -2.146 -1.405 -0.091
C -2.224 -2.748 0.397
C -0.951 -3.118 0.673
O -0.084 -2.112 0.392
H 0.795 2.675 2.815
H 2.649 1.991 0.065
H -0.809 0.834 -0.951
H 0.729 -0.565 -2.263
H 1.752 -0.821 -0.840
H 1.260 1.756 -1.870
H -2.954 -0.768 -0.405
H -3.105 -3.351 0.526
H -0.513 -4.022 1.053

SMILES: O=P(O)(O)O[C@@H](CO)c1ccco1


28
C9H16N2O
C -3.412 -2.756 2.811
C -3.344 -1.360 2.267
O -4.213 -0.523 2.421
N -2.215 -1.035 1.553
N -1.217 -1.934 1.353
C -0.189 -1.565 0.673
C 0.083 -0.276 0.058
C 1.220 -0.065 -0.621
C 1.647 1.200 -1.311
C 0.614 2.312 -1.180
C 1.873 0.882 -2.792
C 2.971 1.657 -0.690
H -3.358 -3.480 2.001
H -2.568 -2.949 3.470
H -4.348 -2.859 3.351
H -2.180 -0.094 1.191
H 0.565 -2.336 0.557
H -0.638 0.527 0.143
H 1.928 -0.888 -0.694
H -0.339 2.025 -1.626
H 0.442 2.574 -0.136
H 0.968 3.204 -1.694
H 2.604 0.082 -2.913
H 0.944 0.570 -3.269
H 2.248 1.764 -3.312
H 3.726 0.874 -0.758
H 3.346 2.537 -1.216
H 2.840 1.914 0.361

SMILES: CC(=O)N/N=C\C=C\C(C)(C)C


17
C6H7NO3
O 0.744 -3.304 -2.537
N -0.436 -2.985 -2.582
O -1.287 -3.541 -3.267
C -0.898 -1.873 -1.780
C -0.049 -1.194 -1.001
C -0.447 -0.081 -0.181
C 0.434 0.586 0.595
C 0.095 1.706 1.435
C 1.019 2.325 2.186
O 0.808 3.378 3.005
H -1.953 -1.688 -1.899
H 0.988 -1.506 -0.992
H -1.487 0.221 -0.197
H 1.471 0.267 0.594
H -0.935 2.045 1.453
H 2.055 2.016 2.196
H -0.120 3.628 2.969

SMILES: O=[N+]([O-])/C=C/C=C/C=C/O